## Conformers (calculated, isolated molecules, atoms numbered as in the SMILES, hydrogens last, ±0.4 kJ/mol)

### N#C[SiH2]CCN

| conformer | shape | ΔE (kJ/mol) |
| --- | --- | --- |
| 1 | C2-Si3-C4-C5 -159°; Si3-C4-C5-N6 -43°; C4-C5-N6-H13 -73° | 0.0 |
| 2 | C2-Si3-C4-C5 42°; Si3-C4-C5-N6 47°; C4-C5-N6-H13 -166° | 2.2 |
| 3 | C2-Si3-C4-C5 -59°; Si3-C4-C5-N6 -176°; C4-C5-N6-H13 -65° | 8.2 |
| 4 | C2-Si3-C4-C5 -57°; Si3-C4-C5-N6 178°; C4-C5-N6-H13 -175° | 8.9 |
| 5 | C2-Si3-C4-C5 -179°; Si3-C4-C5-N6 -177°; C4-C5-N6-H13 -64° | 10.8 |

14
N#C[SiH2]CCN conformer 1, 0.0 kJ/mol
N -0.403 -0.032 -3.990
C 0.013 -0.046 -2.907
Si 0.636 -0.057 -1.149
C -0.882 -0.100 -0.058
C -0.479 0.399 1.325
N 0.814 -0.204 1.656
H 1.396 1.192 -1.000
H 1.496 -1.242 -1.071
H -1.250 -1.128 -0.005
H -1.684 0.500 -0.487
H -1.260 0.201 2.063
H -0.331 1.479 1.288
H 0.706 -1.188 1.864
H 1.228 0.226 2.472

14
N#C[SiH2]CCN conformer 2, 2.2 kJ/mol
N 0.840 2.301 -1.958
C 0.228 1.939 -1.042
Si -0.781 1.301 0.378
C -1.006 -0.539 0.140
C 0.298 -1.178 -0.329
N 1.385 -0.685 0.516
H -0.113 1.695 1.623
H -2.075 2.002 0.287
H -1.813 -0.729 -0.569
H -1.319 -0.969 1.096
H 0.208 -2.268 -0.342
H 0.508 -0.856 -1.348
H 2.287 -0.900 0.117
H 1.352 -1.116 1.431

14
N#C[SiH2]CCN conformer 3, 8.2 kJ/mol
N 3.234 0.567 -1.091
C 2.197 1.021 -0.839
Si 0.521 1.688 -0.407
C -0.378 0.400 0.586
C -0.561 -0.924 -0.147
N -1.364 -1.836 0.665
H -0.149 1.974 -1.685
H 0.745 2.930 0.347
H -1.358 0.797 0.863
H 0.171 0.239 1.518
H 0.422 -1.328 -0.414
H -1.101 -0.754 -1.080
H -0.865 -2.071 1.514
H -1.514 -2.705 0.170

14
N#C[SiH2]CCN conformer 4, 8.9 kJ/mol
N 1.406 2.802 -1.537
C 0.460 2.157 -1.356
Si -1.016 1.082 -1.032
C -0.648 0.031 0.456
C 0.604 -0.826 0.310
N 0.837 -1.578 1.539
H -1.210 0.282 -2.252
H -2.160 1.981 -0.824
H -1.519 -0.608 0.636
H -0.545 0.673 1.333
H 1.469 -0.181 0.148
H 0.509 -1.462 -0.579
H 1.708 -2.089 1.483
H 0.105 -2.264 1.674

### N#C[SiH2]CCO

| conformer | shape | ΔE (kJ/mol) |
| --- | --- | --- |
| 1 | C2-Si3-C4-C5 44°; Si3-C4-C5-O6 50°; C4-C5-O6-H13 -170° | 0.0 |
| 2 | C2-Si3-C4-C5 161°; Si3-C4-C5-O6 45°; C4-C5-O6-H13 -175° | 0.7 |
| 3 | C2-Si3-C4-C5 -58°; Si3-C4-C5-O6 -177°; C4-C5-O6-H13 -177° | 4.7 |
| 4 | C2-Si3-C4-C5 -61°; Si3-C4-C5-O6 -175°; C4-C5-O6-H13 -67° | 5.8 |
| 5 | C2-Si3-C4-C5 180°; Si3-C4-C5-O6 179°; C4-C5-O6-H13 180° | 7.7 |

13
N#C[SiH2]CCO conformer 1, 0.0 kJ/mol
N 2.180 1.496 -1.521
C 1.292 1.502 -0.775
Si -0.165 1.426 0.372
C -1.080 -0.157 -0.012
C -0.124 -1.323 -0.180
O 0.743 -1.299 0.949
H 0.347 1.522 1.742
H -0.989 2.606 0.064
H -1.777 -0.358 0.804
H -1.672 -0.023 -0.919
H 0.450 -1.203 -1.102
H -0.665 -2.270 -0.229
H 1.460 -1.919 0.806

13
N#C[SiH2]CCO conformer 2, 0.7 kJ/mol
N 1.996 1.567 2.931
C 1.159 1.285 2.179
Si -0.148 0.813 0.944
C 0.692 -0.238 -0.353
C -0.345 -1.033 -1.122
O -1.399 -0.122 -1.427
H -0.694 2.078 0.444
H -1.157 0.049 1.692
H 1.409 -0.907 0.124
H 1.252 0.413 -1.026
H -0.721 -1.852 -0.504
H 0.073 -1.456 -2.037
H -2.117 -0.597 -1.847

13
N#C[SiH2]CCO conformer 3, 4.7 kJ/mol
N 0.274 1.486 -2.958
C 0.228 1.559 -1.801
Si 0.154 1.607 0.051
C 0.501 -0.102 0.693
C -0.453 -1.159 0.174
O -0.108 -2.387 0.797
H -1.201 2.069 0.393
H 1.159 2.583 0.492
H 1.525 -0.379 0.432
H 0.448 -0.074 1.784
H -1.486 -0.886 0.412
H -0.367 -1.240 -0.913
H -0.674 -3.076 0.444

13
N#C[SiH2]CCO conformer 4, 5.8 kJ/mol
N 2.720 0.139 1.889
C 2.160 0.414 0.912
Si 1.200 0.834 -0.618
C -0.596 0.470 -0.291
C -0.874 -0.990 0.041
O -2.258 -1.262 0.176
H 1.748 -0.006 -1.694
H 1.443 2.256 -0.893
H -1.169 0.753 -1.178
H -0.933 1.113 0.526
H -0.331 -1.283 0.944
H -0.533 -1.632 -0.770
H -2.580 -0.805 0.955

### N#C[SiH2]Cc1ccc(Cl)cc1

| conformer | shape | ΔE (kJ/mol) |
| --- | --- | --- |
| 1 | C2-Si3-C4-C5 64°; Si3-C4-C5-C6 -88° | 0.0 |
| 2 | C2-Si3-C4-C5 -180°; Si3-C4-C5-C6 89° | 0.7 |

19
N#C[SiH2]Cc1ccc(Cl)cc1 conformer 1, 0.0 kJ/mol
N -0.279 -3.642 -0.745
C -0.007 -3.016 0.192
Si 0.489 -1.972 1.639
C 1.393 -0.484 0.964
C 0.488 0.367 0.115
C 0.337 0.113 -1.249
C -0.524 0.875 -2.028
C -1.247 1.901 -1.436
Cl -2.322 2.855 -2.400
C -1.120 2.172 -0.081
C -0.254 1.401 0.685
H -0.744 -1.585 2.340
H 1.341 -2.813 2.494
H 2.252 -0.835 0.389
H 1.782 0.091 1.807
H 0.894 -0.692 -1.710
H -0.637 0.676 -3.084
H -1.689 2.975 0.364
H -0.153 1.614 1.742

19
N#C[SiH2]Cc1ccc(Cl)cc1 conformer 2, 0.7 kJ/mol
N -3.991 -0.496 3.301
C -3.120 -0.078 2.659
Si -1.719 0.529 1.608
C -1.023 -0.914 0.649
C 0.119 -0.449 -0.214
C 1.423 -0.426 0.279
C 2.478 0.038 -0.498
C 2.223 0.490 -1.785
Cl 3.529 1.073 -2.758
C 0.935 0.481 -2.301
C -0.109 0.014 -1.511
H -2.267 1.556 0.711
H -0.717 1.106 2.515
H -1.818 -1.350 0.043
H -0.693 -1.679 1.353
H 1.623 -0.779 1.283
H 3.487 0.049 -0.113
H 0.755 0.831 -3.306
H -1.113 0.005 -1.913

### N#C[SiH2]Cc1ccc(N)cc1

| conformer | shape | ΔE (kJ/mol) |
| --- | --- | --- |
| 1 | C2-Si3-C4-C5 -63°; Si3-C4-C5-C6 -89°; C7-C8-N9-H18 157° | 0.0 |
| 2 | C2-Si3-C4-C5 180°; Si3-C4-C5-C6 -89°; C7-C8-N9-H18 -27° | 0.4 |

### N#Cc1ccc(C[SiH2]CCl)cc1

| conformer | shape | ΔE (kJ/mol) |
| --- | --- | --- |
| 1 | C5-C6-C7-Si8 84°; C6-C7-Si8-C9 56°; C7-Si8-C9-Cl10 59° | 0.0 |
| 2 | C5-C6-C7-Si8 88°; C6-C7-Si8-C9 180°; C7-Si8-C9-Cl10 58° | 5.6 |
| 3 | C5-C6-C7-Si8 -83°; C6-C7-Si8-C9 -57°; C7-Si8-C9-Cl10 180° | 7.3 |
| 4 | C5-C6-C7-Si8 89°; C6-C7-Si8-C9 -180°; C7-Si8-C9-Cl10 -180° | 9.3 |

### N#Cc1ccc(C[SiH2]Cc2ccccc2)cc1

| conformer | shape | ΔE (kJ/mol) |
| --- | --- | --- |
| 1 | C5-C6-C7-Si8 -73°; C6-C7-Si8-C9 -70°; C7-Si8-C9-C10 52°; Si8-C9-C10-C11 -121° | 0.0 |
| 2 | C5-C6-C7-Si8 -59°; C6-C7-Si8-C9 -48°; C7-Si8-C9-C10 70°; Si8-C9-C10-C11 -110° | 0.5 |
| 3 | C5-C6-C7-Si8 -109°; C6-C7-Si8-C9 56°; C7-Si8-C9-C10 53°; Si8-C9-C10-C11 -113° | 1.4 |
| 4 | C5-C6-C7-Si8 -92°; C6-C7-Si8-C9 177°; C7-Si8-C9-C10 -57°; Si8-C9-C10-C11 96° | 4.3 |
| 5 | C5-C6-C7-Si8 85°; C6-C7-Si8-C9 -179°; C7-Si8-C9-C10 55°; Si8-C9-C10-C11 80° | 4.3 |